Computed reaction thermochemistry (isolated molecules, 298.15 K, machine-learned potential, ±3 kJ/mol)

reaction: ΔH (kJ/mol); ΔG (kJ/mol)
- [N-]=[N+]=NC=C[SiH3] + BrBr ⇌ [N-]=[N+]=NC(Br)C([SiH3])Br: -91; -43
- [N-]=[N+]=NC=C[SiH3] + Br ⇌ [N-]=[N+]=NCC([SiH3])Br: -43; 1
- [N-]=[N+]=NC=Cc1ccc(C(F)(F)F)cc1 + O ⇌ [N-]=[N+]=NC(O)Cc1ccc(C(F)(F)F)cc1: -45; 3
- [N-]=[N+]=NC=Cc1ccc(C(F)(F)F)cc1 + C#C ⇌ FC(F)(F)c1ccc(C=Cn2ccnn2)cc1: -266; -213
- [N-]=[N+]=NC=Cc1ccc(Cl)cc1 + [H][H] ⇌ NC=Cc1ccc(Cl)cc1 + N#N: -331; -339
- [N-]=[N+]=NC=Cc1ccc(Cl)cc1 + C ⇌ C=CN=[N+]=[N-] + Cc1ccc(Cl)cc1: 27; 15
- [N-]=[N+]=NC=Cc1ccc(F)cc1 + ClCl ⇌ [N-]=[N+]=NC=Cc1ccc(F)c(Cl)c1 + Cl: -112; -109
- [N-]=[N+]=NC=Cc1ccc(F)cc1 + Cl ⇌ [N-]=[N+]=NC(Cl)Cc1ccc(F)cc1: -44; 1
- [N-]=[N+]=NC=Cc1ccc(N)cc1 + Cl ⇌ [N-]=[N+]=NC(Cl)Cc1ccc(N)cc1: -45; 2
- [N-]=[N+]=NC=Cc1ccc(N)cc1 + [H][H] ⇌ [N-]=[N+]=NCCc1ccc(N)cc1: -102; -66
- [N-]=[N+]=NC=Cc1ccc([N+](=O)[O-])cc1 + C=CC=C ⇌ [N-]=[N+]=NC1CC=CCC1c1ccc([N+](=O)[O-])cc1: -154; -91
- [N-]=[N+]=NC=Cc1ccc([N+](=O)[O-])cc1 + O[N+](=O)[O-] ⇌ [N-]=[N+]=NC=Cc1ccc([N+](=O)[O-])c([N+](=O)[O-])c1 + O: -79; -74